## Computed conformers of C=C(/C=C\OC(F)(F)F)N(C)C (gas phase, atoms numbered as in the SMILES, hydrogens last, ±0.4 kJ/mol)

conformer  shape                                                                    ΔE (kJ/mol)
1          C1-C2-C3-C4 -38°; C3-C4-O5-C6 -169°; C4-O5-C6-F7 60°; C1-C2-N10-C11 -1°  0.0
2          C1-C2-C3-C4 -37°; C3-C4-O5-C6 -162°; C4-O5-C6-F7 60°; C1-C2-N10-C11 -1°  0.1
3          C1-C2-C3-C4 151°; C3-C4-O5-C6 165°; C4-O5-C6-F7 60°; C1-C2-N10-C11 130°  1.4
4          C1-C2-C3-C4 -150°; C3-C4-O5-C6 176°; C4-O5-C6-F7 60°; C1-C2-N10-C11 4°   1.4